Calculated conformers of CON1CCC(C(=O)O)CC1 (isolated molecules, atoms numbered as in the SMILES, hydrogens last, machine-learned potential, ±0.1 kcal/mol):

{"conformer": "1", "shape": "C1-O2-N3-C4 117°; C5-C6-C7-O8 -10°; C6-C7-O9-H20 178°; O2 on N3 equatorial; C7 on C6 axial", "delta_e_kcal_per_mol": 0.00}
{"conformer": "2", "shape": "C1-O2-N3-C4 121°; C5-C6-C7-O8 6°; C6-C7-O9-H20 -178°; O2 on N3 axial; C7 on C6 axial", "delta_e_kcal_per_mol": 0.89}
{"conformer": "3", "shape": "C1-O2-N3-C4 -60°; C5-C6-C7-O8 -5°; C6-C7-O9-H20 178°; O2 on N3 equatorial; C7 on C6 axial", "delta_e_kcal_per_mol": 5.14}
{"conformer": "4", "shape": "C1-O2-N3-C4 123°; C5-C6-C7-O8 124°; C6-C7-O9-H20 1°; O2 on N3 equatorial; C7 on C6 axial", "delta_e_kcal_per_mol": 5.34}